# Vibrations (computed, gas phase, harmonic)

## NN[C@H]1CC[C@@H]2CNCCCC[C@H]21, C10H21N3

Vibrational wavenumbers, cm⁻¹: 63, 88, 114, 164, 197, 212, 223, 250, 277, 308, 316, 350, 365, 412, 454, 482, 529, 542, 651, 687, 722, 779, 818, 825, 834, 859, 870, 898, 921, 945, 952, 988, 999, 1010, 1042, 1049, 1071, 1093, 1102, 1128, 1143, 1149, 1164, 1183, 1204, 1208, 1233, 1256, 1274, 1292, 1294, 1309, 1317, 1323, 1336, 1341, 1353, 1357, 1378, 1392, 1394, 1401, 1404, 1410, 1426, 1485, 1486, 1488, 1489, 1493, 1497, 1502, 1510, 1518, 1668, 2916, 2959, 3001, 3003, 3020, 3034, 3040, 3044, 3050, 3054, 3055, 3058, 3068, 3074, 3093, 3109, 3128, 3448, 3498, 3567, 3580
Zero-point energy: 198.8 kcal/mol
Entropy at 298.15 K (vibrations below 60 cm^-1 counted as 60): 454.3 J/(mol K)
Rotational constants (GHz): 1.421, 0.542, 0.436

## NN[C@H]1CC[C@@H]2CNCCCC[C@@H]21, C10H21N3

Vibrational wavenumbers, cm⁻¹: 37, 99, 153, 178, 187, 208, 235, 257, 277, 320, 336, 362, 398, 424, 465, 499, 511, 534, 594, 623, 754, 775, 778, 811, 843, 878, 883, 915, 934, 937, 949, 975, 1003, 1018, 1034, 1051, 1074, 1079, 1119, 1140, 1144, 1156, 1162, 1183, 1200, 1211, 1233, 1253, 1273, 1280, 1289, 1302, 1310, 1314, 1329, 1340, 1353, 1365, 1372, 1376, 1392, 1395, 1402, 1405, 1418, 1481, 1484, 1492, 1495, 1500, 1504, 1512, 1516, 1521, 1681, 2970, 3003, 3006, 3011, 3016, 3017, 3021, 3033, 3036, 3040, 3049, 3057, 3060, 3068, 3088, 3095, 3109, 3442, 3522, 3529, 3571
Zero-point energy: 198.8 kcal/mol
Entropy at 298.15 K (vibrations below 60 cm^-1 counted as 60): 450.0 J/(mol K)
Rotational constants (GHz): 1.216, 0.569, 0.456

## NN[C@H]1CC[C@H]2CO[C@H]2COC1, C8H16N2O2

Vibrational wavenumbers, cm⁻¹: 69, 95, 135, 142, 222, 240, 261, 267, 286, 311, 349, 392, 423, 470, 506, 575, 687, 753, 792, 800, 822, 863, 890, 910, 937, 967, 1007, 1016, 1023, 1046, 1054, 1088, 1092, 1129, 1164, 1170, 1182, 1191, 1197, 1230, 1247, 1273, 1288, 1304, 1313, 1328, 1349, 1351, 1362, 1364, 1395, 1404, 1416, 1421, 1433, 1486, 1490, 1498, 1509, 1512, 1526, 1673, 2968, 2972, 3000, 3016, 3025, 3027, 3030, 3059, 3061, 3071, 3092, 3102, 3115, 3460, 3483, 3582
Zero-point energy: 156.9 kcal/mol
Entropy at 298.15 K (vibrations below 60 cm^-1 counted as 60): 432.4 J/(mol K)
Rotational constants (GHz): 1.784, 0.615, 0.539

## NN[C@H]1CC[C@@H]2CO[C@@H]2COC1, C8H16N2O2

Vibrational wavenumbers, cm⁻¹: 70, 91, 120, 176, 221, 235, 261, 277, 296, 334, 348, 407, 449, 488, 514, 526, 541, 768, 796, 829, 859, 895, 901, 932, 957, 968, 994, 1025, 1032, 1040, 1064, 1090, 1103, 1140, 1160, 1165, 1169, 1187, 1198, 1228, 1242, 1273, 1287, 1292, 1305, 1318, 1337, 1342, 1356, 1358, 1381, 1403, 1412, 1424, 1434, 1488, 1493, 1511, 1516, 1519, 1528, 1685, 2932, 3014, 3018, 3019, 3026, 3034, 3037, 3059, 3067, 3080, 3093, 3105, 3116, 3435, 3528, 3571
Zero-point energy: 157.1 kcal/mol
Entropy at 298.15 K (vibrations below 60 cm^-1 counted as 60): 431.5 J/(mol K)
Rotational constants (GHz): 1.921, 0.593, 0.488